Reaction enthalpies from bond strengths (computed, isolated molecules, 298.15 K, bond dissociation enthalpies in kJ/mol, machine-learned potential, ±2 kJ/mol):

CC(=O)OCC(=O)C=CCC(F)(F)F + C (methane) -> CCOC(C)=O (ethyl acetate) + O=CC=CCC(F)(F)F
Broken: C-C in CC(=O)OCC(=O)C=CCC(F)(F)F 341.1, C-H in C (methane) 438.0
Formed: C-C in CCOC(C)=O (ethyl acetate) 377.3, C-H in O=CC=CCC(F)(F)F 379.5
ΔH = 779.1 - 756.8 = 22.3 kJ/mol

CC(=O)OCC(=O)C=CCC(N)=O + N (ammonia) -> NC=CCC(N)=O + CC(=O)OCC=O
Broken: C-C in CC(=O)OCC(=O)C=CCC(N)=O 415.2, N-H in N (ammonia) 448.6
Formed: C-N in NC=CCC(N)=O 439.5, C-H in CC(=O)OCC=O 374.7
ΔH = 863.8 - 814.2 = 49.6 kJ/mol

CC(=O)OCC(=O)C=CCF + OO (hydrogen peroxide) -> CC(=O)OCC(=O)O + OC=CCF
Broken: C-C in CC(=O)OCC(=O)C=CCF 408.9, O-O in OO (hydrogen peroxide) 209.5
Formed: C-O in CC(=O)OCC(=O)O 457.0, C-O in OC=CCF 463.4
ΔH = 618.4 - 920.4 = -302.0 kJ/mol

CC(=O)OCC(=O)C=CCN + N (ammonia) -> CC(N)=O (acetamide) + NCC=CC(=O)CO
Broken: C-O in CC(=O)OCC(=O)C=CCN 415.3, N-H in N (ammonia) 448.6
Formed: C-N in CC(N)=O (acetamide) 410.2, O-H in NCC=CC(=O)CO 453.4
ΔH = 863.9 - 863.6 = 0.3 kJ/mol

CC(=O)OCC=CC(=O)CC#N + C (methane) -> CC#N (acetonitrile) + CC(=O)C=CCOC(C)=O
Broken: C-C in CC(=O)OCC=CC(=O)CC#N 472.7, C-H in C (methane) 438.0
Formed: C-C in CC#N (acetonitrile) 511.7, C-H in CC(=O)C=CCOC(C)=O 403.9
ΔH = 910.7 - 915.6 = -4.9 kJ/mol